Heats of reaction (computed, isolated molecules, 298.15 K, from a machine-learned potential, ±0.03 eV):

reaction	type	heat of reaction (eV)	Gibbs energy of reaction (eV)
COC(Cl)(CCC(C)O)OC → COC(Cl)(CCC(C)=O)OC + hydrogen, [H][H]	reverse of the hydrogenation of the C=O bond	0.554	0.148
COC(O)(CCC(C)=O)OC + hydrogen chloride, Cl → COC(Cl)(CCC(C)=O)OC + water, O	reverse of the exchange of chlorine for hydroxyl	0.085	0.015
CCCC(C)=O + COC(Cl)OC → COC(Cl)(CCC(C)=O)OC + methane, C	reverse of the exchange of groups with methane	-0.375	-0.257
COC(Cl)(CCC(C)(O)C#N)OC → COC(Cl)(CCC(C)=O)OC + hydrogen cyanide, C#N	reverse of the addition of hydrogen cyanide to the carbonyl group	0.465	-0.094
COC(C)(O)CCC(Cl)(OC)OC → COC(Cl)(CCC(C)=O)OC + methanol, CO	reverse of the addition of methanol to the carbonyl group	0.334	-0.277
COC(Cl)(CC(Cl)C(C)=O)OC + hydrogen chloride, Cl → COC(Cl)(CCC(C)=O)OC + chlorine, ClCl	reverse of the chlorination of a saturated carbon	1.168	1.109
COC(=CCC(C)=O)OC + hydrogen chloride, Cl → COC(Cl)(CCC(C)=O)OC	reverse of the loss of hydrogen chloride	-0.828	-0.346
COC(Cl)(CCC(=O)CCl)OC + hydrogen chloride, Cl → COC(Cl)(CCC(C)=O)OC + chlorine, ClCl	reverse of the chlorination of a saturated carbon	1.063	1.006
ethane, CC + O=CCOC=O → CC(=O)OCC=O + methane, C	reverse of the exchange of groups with methane	-0.456	-0.450
CC(=O)OCC=NO + water, O → CC(=O)OCC=O + hydroxylamine, NO	reverse of the oxime formation	0.576	0.528
COC(O)COC(C)=O → CC(=O)OCC=O + methanol, CO	reverse of the addition of methanol to the carbonyl group	0.628	0.065
CC(=O)OCC(O)C#N → CC(=O)OCC=O + hydrogen cyanide, C#N	reverse of the addition of hydrogen cyanide to the carbonyl group	0.670	0.165
CC(=O)OCC(O)O → CC(=O)OCC=O + water, O	reverse of the hydration of the carbonyl group	0.422	-0.083
CN=CCOC(C)=O + water, O → CC(=O)OCC=O + methylamine, CN	reverse of the imine formation with methylamine	0.232	0.193
CC(=O)OCCO → CC(=O)OCC=O + hydrogen, [H][H]	reverse of the hydrogenation of the C=O bond	0.867	0.483
O=CCOC(=O)CCl + hydrogen chloride, Cl → CC(=O)OCC=O + chlorine, ClCl	reverse of the chlorination of a saturated carbon	0.967	0.928
O=[N+]([O-])c1cc2c(c3ncncc13)CCCN2 + water, O → c1ncc2ccc3c(c2n1)CCCN3 + nitric acid, O[N+](=O)[O-]	reverse of the nitration of the aromatic ring with nitric acid	1.136	1.080
O=[N+]([O-])c1cc2cncnc2c2c1NCCC2 + water, O → c1ncc2ccc3c(c2n1)CCCN3 + nitric acid, O[N+](=O)[O-]	reverse of the nitration of the aromatic ring with nitric acid	1.277	1.216
ClC1CCc2c(ccc3cncnc23)N1 + hydrogen chloride, Cl → c1ncc2ccc3c(c2n1)CCCN3 + chlorine, ClCl	reverse of the chlorination of a saturated carbon	1.502	1.468
Clc1cc2cncnc2c2c1NCCC2 + hydrogen chloride, Cl → c1ncc2ccc3c(c2n1)CCCN3 + chlorine, ClCl	reverse of the chlorination of the aromatic ring	1.302	1.281
Clc1ncc2ccc3c(c2n1)CCCN3 + hydrogen chloride, Cl → c1ncc2ccc3c(c2n1)CCCN3 + chlorine, ClCl	reverse of the chlorination of the aromatic ring	1.338	1.318
ClC1CNc2ccc3cncnc3c2C1 + hydrogen chloride, Cl → c1ncc2ccc3c(c2n1)CCCN3 + chlorine, ClCl	reverse of the chlorination of a saturated carbon	1.330	1.308
CC=CC=COCCC(=O)O → CC#CC=COCCC(=O)O + hydrogen, [H][H]	reverse of the hydrogenation of the C#C bond to C=C	1.744	1.321
CC#CCCOCCC(=O)O → CC#CC=COCCC(=O)O + hydrogen, [H][H]	reverse of the hydrogenation of the C=C bond	0.978	0.609
CC#CCC(Br)OCCC(=O)O → CC#CC=COCCC(=O)O + hydrogen bromide, Br	reverse of the addition of hydrogen bromide to the C=C bond	0.649	0.154
CC#CC=COCCC(=O)OC + water, O → CC#CC=COCCC(=O)O + methanol, CO	reverse of the esterification with methanol	0.216	0.158
CC#CCC(Cl)OCCC(=O)O → CC#CC=COCCC(=O)O + hydrogen chloride, Cl	reverse of the addition of hydrogen chloride to the C=C bond	0.574	0.096
CC#CC=COCC + acetic acid, CC(=O)O → CC#CC=COCCC(=O)O + methane, C	reverse of the exchange of groups with methane	-0.060	0.049
CC#CC=COC(Cl)CC(=O)O + hydrogen chloride, Cl → CC#CC=COCCC(=O)O + chlorine, ClCl	reverse of the chlorination of a saturated carbon	1.323	1.303
CC#CC(O)COCCC(=O)O → CC#CC=COCCC(=O)O + water, O	reverse of the addition of water to the C=C bond	0.108	-0.391